Reaction energies (calculated, gas phase, 298.15 K, machine-learned potential, ±0.6 kcal/mol):

| reaction | type | ΔH (kcal/mol) |
| --- | --- | --- |
| hydrogen cyanide (C#N) + Cc1cocc1[N+](=O)[O-] → N#Cc1cocc1[N+](=O)[O-] + methane (C) | reverse of the exchange of groups with methane | -2.1 |
| N#Cc1coc(Cl)c1[N+](=O)[O-] + hydrogen chloride (Cl) → N#Cc1cocc1[N+](=O)[O-] + chlorine (ClCl) | reverse of the chlorination of the aromatic ring | 23.0 |
| NC(=O)c1cocc1[N+](=O)[O-] → N#Cc1cocc1[N+](=O)[O-] + water (O) | reverse of the addition of water to the C≡N bond | 22.7 |
| N#Cc1cocc1N + 2 water (O) → N#Cc1cocc1[N+](=O)[O-] + 3 hydrogen ([H][H]) | reverse of the reduction of the nitro group with hydrogen | 115.0 |